# Computed electron affinities of radicals (isolated molecules, 298.15 K, machine-learned potential, ±2 kJ/mol)

| radical | anion | electron affinity (kJ/mol) |
| --- | --- | --- |
| CC(C)(C)[CH]C(=O)CC=O | CC(C)(C)[CH-]C(=O)CC=O | 222 |
| CC(C)(C)CC(=O)[CH]C=O | CC(C)(C)CC(=O)[CH-]C=O | 282 |
| [C]#CCNc1cccc(C=O)c1 | [C-]#CCNc1cccc(C=O)c1 | 333 |
| C#CC[N]c1cccc(C=O)c1 | C#CC[N-]c1cccc(C=O)c1 | 222 |